Computed heats of reaction (isolated molecules, 298.15 K, ±0.8 kcal/mol)

| reaction | type | ΔH (kcal/mol) | ΔG (kcal/mol) |
| --- | --- | --- | --- |
| CC(=O)Nc1cc(CO)oc1C=O + O → CC(=O)Nc1cc(CO)oc1C(O)O | hydration of the carbonyl group | 0.9 | 11.9 |